Electron affinities of radicals, computed (isolated molecules, 298.15 K, ±1.9 kJ/mol)

radical,anion,electron affinity (kJ/mol)
N#C[C](N)CCCO,N#C[C-](N)CCCO,127
CN(C)c1cc(C(=O)O)cc(C[O])n1,CN(C)c1cc(C(=O)O)cc(C[O-])n1,217
N#CC([NH])CCCO,N#CC([NH-])CCCO,237
O=C1[CH]CC1[N+](=O)[O-],O=C1[CH-]CC1[N+](=O)[O-],256
N#CC(N)CCC[O],N#CC(N)CCC[O-],260
CN(C)c1cc(C([O])=O)cc(CO)n1,CN(C)c1cc(C(=O)[O-])cc(CO)n1,378